Calculated reaction thermochemistry (isolated molecules, 298.15 K, ±3 kJ/mol)

reaction: type; heat of reaction (kJ/mol); ΔG (kJ/mol)
CC(=O)CCC(N)CCl + methane, C = CCCC(C)=O + NCCCl: exchange of groups with methane; 25; 12
CC(=O)CCC(N)CCl + methanol, CO = COC(C)(O)CCC(N)CCl: addition of methanol to the carbonyl group; -51; 8
CC(=O)CCC(N)CCl = C=C(N)CCC(C)=O + hydrogen chloride, Cl: loss of hydrogen chloride; 31; -14
CC(=O)CCC(N)CCl + water, O = CC(O)(O)CCC(N)CCl: hydration of the carbonyl group; -24; 26
CC(=O)CCC(N)CCl + water, O = CC(=O)CCC(N)CO + hydrogen chloride, Cl: exchange of chlorine for hydroxyl; 18; 21
CC(=O)CCC(N)CCl + hydrogen, [H][H] = CC(O)CCC(N)CCl: hydrogenation of the C=O bond; -60; -21
CC(=O)CCC(N)CCl + hydroxylamine, NO = CC(CCC(N)CCl)=NO + water, O: oxime formation; -48; -43
CC(=O)CCC(N)CCl + hydrogen cyanide, C#N = CC(O)(C#N)CCC(N)CCl: addition of hydrogen cyanide to the carbonyl group; -49; 2
FN1CCOC(Cl)C1 + water, O = OC1CN(F)CCO1 + hydrogen chloride, Cl: exchange of chlorine for hydroxyl; -2; 1
FN1CCOC(Cl)C1 + chlorine, ClCl = FN1CC(Cl)OCC1Cl + hydrogen chloride, Cl: chlorination of a saturated carbon; -117; -114
FN1CCOC(Cl)C1 + chlorine, ClCl = FN1CCOC(Cl)C1Cl + hydrogen chloride, Cl: chlorination of a saturated carbon; -105; -102
FN1CCOC(Cl)C1 = FN1C=COCC1 + hydrogen chloride, Cl: loss of hydrogen chloride; 52; 5
NC(=O)C1CCN(Cl)C1 + water, O = ammonia, N + O=C(O)C1CCN(Cl)C1: hydrolysis of the C(=O)-N bond; 9; 9
NC(=O)C1CCN(Cl)C1 + chlorine, ClCl = NC(=O)C1(Cl)CCN(Cl)C1 + hydrogen chloride, Cl: chlorination of a saturated carbon; -118; -115
NC(=O)C1CCN(Cl)C1 + chlorine, ClCl = NC(=O)C1CC(Cl)N(Cl)C1 + hydrogen chloride, Cl: chlorination of a saturated carbon; -131; -127
NC(=O)C1CCN(Cl)C1 + methane, C = CC1CCN(Cl)C1 + formamide, NC=O: exchange of groups with methane; 40; 29